## Boat cut from magnesium oxide, Mg12O12, heated, 1.5 ps at each temperature, computed

temperature (K)	bonds left from before heating	pieces	outcome
300	94%	1	bends but holds
700	88%	1	bends but holds
1100	88%	1	bends but holds
1600	69%	1	loses its order and draws into a ball
2200	69%	1	loses its order and draws into a ball


## Chain link cut from silicon, H84Si75, heated, 1.5 ps at each temperature

| temperature (K) | bonds left from before heating | pieces | outcome |
| --- | --- | --- | --- |
| 300 | 100% | 1 | holds its shape |
| 700 | 100% | 1 | holds its shape |
| 1100 | 100% | 1 | holds its shape |
| 1600 | 100% | 1 | holds its shape |
| 2200 | 100% | 1 | holds its shape |